Enthalpies of isomers (computed, isolated molecules, 298.15 K, machine-learned potential, ±0.4 kcal/mol):

C11H18BrNO5S

isomer: ΔH relative to the lowest isomer listed (kcal/mol)
CC(=O)N[C@H]1[C@H]2[C@@H](Br)CC[C@]2(O)OC[C@H]1S(C)(=O)=O: 5.8
CC(=O)N[C@H]1[C@H]2[C@H](Br)CC[C@@]2(O)OC[C@H]1S(C)(=O)=O: 0.0
CC(=O)N[C@H]1[C@H]2[C@H](Br)CC[C@]2(O)OC[C@@H]1S(C)(=O)=O: 1.1
CC(=O)N[C@H]1[C@H]2[C@H](Br)CC[C@]2(O)OC[C@H]1S(C)(=O)=O: 1.1

C7H11FO2

CC(C)[C@H](O)/C=C/C(=O)F: 2.7
O=C(CF)C[C@H](O)C1CC1: 27.3
C=C(CO/C=C/CF)OC: 49.4
C=CCC(=O)C[C@H](O)CF: 19.1
O=C(CC1CCC1)[C@H](O)F: 18.8
C=CC[C@H](O)C(=O)CCF: 20.5
O=C(CC1CC1)[C@H](O)CF: 27.1
CC#CCC(F)(OC)OC: 45.7
C=CC[C@H](O)CC(=O)CF: 21.1
C=C(C)C[C@H](F)OC(C)=O: 0.0
CC#C[C@H](O)[C@@H](O)CCF: 42.5
C=C(C)[C@H](O)C(=O)CCF: 16.8